# Computed bond lengths and angles (gas phase, atoms numbered as in the SMILES, hydrogens last)

## N[C@H]1C[C@@H](C(F)(F)F)C[C@H]2CCC[C@H]21

| bond | length (Å) |
| --- | --- |
| N1-C2 | 1.460 |
| C2-C3 | 1.530 |
| C3-C4 | 1.527 |
| C4-C5 | 1.508 |
| C5-F6 | 1.341 |
| C5-F7 | 1.340 |
| C5-F8 | 1.341 |
| C4-C9 | 1.525 |
| C9-C10 | 1.528 |
| C10-C11 | 1.528 |
| C11-C12 | 1.542 |
| C12-C13 | 1.548 |
| C13-C14 | 1.539 |
| C14-C2 | 1.524 |
| C14-C10 | 1.534 |
| N1-H15 | 1.012 |
| N1-H16 | 1.013 |
| C2-H17 | 1.095 |
| C3-H18 | 1.093 |
| C3-H19 | 1.091 |
| C4-H20 | 1.094 |
| C9-H21 | 1.090 |
| C9-H22 | 1.093 |
| C10-H23 | 1.093 |
| C11-H24 | 1.090 |
| C11-H25 | 1.091 |
| C12-H26 | 1.089 |
| C12-H27 | 1.088 |
| C13-H28 | 1.088 |
| C13-H29 | 1.092 |
| C14-H30 | 1.093 |

| angle | value (degrees) |
| --- | --- |
| N1-C2-C3 | 114.1 |
| N1-C2-C14 | 109.4 |
| C3-C2-C14 | 112.0 |
| C2-C3-C4 | 110.7 |
| C3-C4-C5 | 111.2 |
| C3-C4-C9 | 110.3 |
| C5-C4-C9 | 111.3 |
| C4-C5-F6 | 112.2 |
| C4-C5-F7 | 111.8 |
| C4-C5-F8 | 111.8 |
| F6-C5-F7 | 106.9 |
| F6-C5-F8 | 106.9 |
| F7-C5-F8 | 106.8 |
| C4-C9-C10 | 110.9 |

## N[C@H]1C[C@@H](C(F)F)CC[C@H]1F

| bond | length (Å) |
| --- | --- |
| N1-C2 | 1.456 |
| C2-C3 | 1.529 |
| C3-C4 | 1.528 |
| C4-C5 | 1.506 |
| C5-F6 | 1.361 |
| C5-F7 | 1.361 |
| C4-C8 | 1.527 |
| C8-C9 | 1.524 |
| C9-C10 | 1.512 |
| C10-F11 | 1.404 |
| C10-C2 | 1.516 |
| N1-H12 | 1.013 |
| N1-H13 | 1.011 |
| C2-H14 | 1.095 |
| C3-H15 | 1.090 |
| C3-H16 | 1.094 |
| C4-H17 | 1.095 |
| C5-H18 | 1.091 |
| C8-H19 | 1.089 |
| C8-H20 | 1.093 |
| C9-H21 | 1.089 |
| C9-H22 | 1.093 |
| C10-H23 | 1.089 |

| angle | value (degrees) |
| --- | --- |
| N1-C2-C3 | 114.8 |
| N1-C2-C10 | 108.6 |
| C3-C2-C10 | 110.6 |
| C2-C3-C4 | 111.5 |
| C3-C4-C5 | 110.5 |
| C3-C4-C8 | 110.4 |
| C5-C4-C8 | 110.5 |
| C4-C5-F6 | 110.6 |
| C4-C5-F7 | 110.5 |
| F6-C5-F7 | 106.6 |
| C4-C8-C9 | 110.8 |
| C8-C9-C10 | 111.8 |
| C9-C10-F11 | 108.3 |
| C9-C10-C2 | 112.6 |

## N[C@H]1C[C@@H]([C@H](O)Nc2cnc(C/N=C/c3ccccc3)s2)CS1

| bond | length (Å) |
| --- | --- |
| N1-C2 | 1.469 |
| C2-C3 | 1.522 |
| C3-C4 | 1.534 |
| C4-C5 | 1.536 |
| C5-O6 | 1.389 |
| C5-N7 | 1.470 |
| N7-C8 | 1.407 |
| C8:C9 | 1.361 |
| C9:N10 | 1.373 |
| N10:C11 | 1.299 |
| C11-C12 | 1.500 |
| C12-N13 | 1.447 |
| N13=C14 | 1.271 |
| C14-C15 | 1.468 |
| C15:C16 | 1.398 |
| C16:C17 | 1.386 |
| C17:C18 | 1.395 |
| C18:C19 | 1.389 |
| C19:C20 | 1.391 |
| C11:S21 | 1.727 |
| C4-C22 | 1.537 |
| C22-S23 | 1.826 |
| S23-C2 | 1.807 |
| S21:C8 | 1.747 |
| C20:C15 | 1.394 |
| N1-H24 | 1.014 |
| N1-H25 | 1.012 |
| C2-H26 | 1.092 |
| C3-H27 | 1.090 |
| C3-H28 | 1.091 |
| C4-H29 | 1.092 |
| C5-H30 | 1.098 |
| O6-H31 | 0.982 |
| N7-H32 | 1.012 |
| C9-H33 | 1.079 |
| C12-H34 | 1.092 |
| C12-H35 | 1.096 |
| C14-H36 | 1.097 |
| C16-H37 | 1.081 |
| C17-H38 | 1.081 |
| C18-H39 | 1.081 |
| C19-H40 | 1.081 |
| C20-H41 | 1.083 |
| C22-H42 | 1.087 |
| C22-H43 | 1.088 |

| angle | value (degrees) |
| --- | --- |
| N1-C2-C3 | 110.6 |
| N1-C2-S23 | 110.8 |
| C3-C2-S23 | 105.5 |
| C2-C3-C4 | 109.4 |
| C3-C4-C5 | 115.5 |
| C3-C4-C22 | 108.2 |
| C5-C4-C22 | 110.4 |
| C4-C5-O6 | 115.4 |
| C4-C5-N7 | 110.0 |
| O6-C5-N7 | 108.5 |
| C5-N7-C8 | 115.8 |
| N7-C8-C9 | 126.6 |
| N7-C8-S21 | 124.6 |
| C9-C8-S21 | 108.8 |